Computed proton affinities (gas phase, 298.15 K, machine-learned potential, ±0.5 kcal/mol):

CCC(C)COC(C)=O

ion formed          atom  proton affinity (kcal/mol)
CCC(C)COC(C)=[OH+]  O     200.9
CCC(C)C[OH+]C(C)=O  O     183.6

CCC(C)CS(C)(=O)=O

ion formed             atom  proton affinity (kcal/mol)
CCC(C)CS(C)(=O)=[OH+]  O     196.7